Calculated reaction enthalpies from bond strengths (gas phase, 298.15 K, bond dissociation enthalpies in kcal/mol, ±0.6 kcal/mol):

C=CCC=CC(=O)OCc1cccs1 + hydrogen ([H][H]) → C=CCC=CC(=O)O + 2-methylthiophene (Cc1cccs1); broken O-C in C=CCC=CC(=O)OCc1cccs1 73.7, H-H in hydrogen ([H][H]) 104.1; formed O-H in C=CCC=CC(=O)O 109.4, C-H in 2-methylthiophene (Cc1cccs1) 87.0; ΔH 177.8 - 196.4 = -18.6 kcal/mol

COC(=O)c1coc(Cc2ccccc2)n1 + chloromethane (CCl) → methyl acetate (COC(C)=O) + Clc1coc(Cc2ccccc2)n1; broken C-C in COC(=O)c1coc(Cc2ccccc2)n1 112.3, C-Cl in chloromethane (CCl) 83.6; formed C-C in methyl acetate (COC(C)=O) 94.5, C-Cl in Clc1coc(Cc2ccccc2)n1 100.4; ΔH 195.9 - 194.9 = 1.0 kcal/mol